Computed conformers (gas phase, atoms numbered as in the SMILES, hydrogens last, ±0.004 eV):

**O=C(O)CCC[SiH3]**

| conformer | shape | ΔE (eV) |
| --- | --- | --- |
| 1 | O1-C2-O3-H8 -1°; O1-C2-C4-C5 -12°; C2-C4-C5-C6 -70°; C4-C5-C6-Si7 180° | 0.000 |
| 2 | O1-C2-O3-H8 0°; O1-C2-C4-C5 -1°; C2-C4-C5-C6 -180°; C4-C5-C6-Si7 -180° | 0.015 |
| 3 | O1-C2-O3-H8 -1°; O1-C2-C4-C5 -14°; C2-C4-C5-C6 -67°; C4-C5-C6-Si7 -65° | 0.032 |
| 4 | O1-C2-O3-H8 0°; O1-C2-C4-C5 122°; C2-C4-C5-C6 -59°; C4-C5-C6-Si7 -179° | 0.032 |
| 5 | O1-C2-O3-H8 -1°; O1-C2-C4-C5 97°; C2-C4-C5-C6 -179°; C4-C5-C6-Si7 180° | 0.045 |

**C=CCC[P@H]CC(=O)O**

| conformer | shape | ΔE (eV) |
| --- | --- | --- |
| 1 | C1-C2-C3-C4 -116°; C2-C3-C4-P5 -177°; C3-C4-P5-C6 -72°; C4-P5-C6-C7 -45°; P5-C6-C7-O8 -77° | 0.000 |
| 2 | C1-C2-C3-C4 -119°; C2-C3-C4-P5 65°; C3-C4-P5-C6 -91°; C4-P5-C6-C7 -49°; P5-C6-C7-O8 -78° | 0.008 |
| 3 | C1-C2-C3-C4 -128°; C2-C3-C4-P5 56°; C3-C4-P5-C6 43°; C4-P5-C6-C7 70°; P5-C6-C7-O8 -83° | 0.020 |
| 4 | C1-C2-C3-C4 117°; C2-C3-C4-P5 177°; C3-C4-P5-C6 172°; C4-P5-C6-C7 -48°; P5-C6-C7-O8 -76° | 0.026 |
| 5 | C1-C2-C3-C4 -118°; C2-C3-C4-P5 176°; C3-C4-P5-C6 48°; C4-P5-C6-C7 68°; P5-C6-C7-O8 -84° | 0.036 |

**COc1nnn(C(=O)O[C@H]2CN[C@H]3CNCC[C@H]3C2)n1**

| conformer | shape | ΔE (eV) |
| --- | --- | --- |
| 1 | C1-O2-C3-N4 -180°; N5-N6-C7-O8 -180°; N6-C7-O9-C10 179°; C7-O9-C10-C11 161° | 0.000 |
| 2 | C1-O2-C3-N4 -180°; N5-N6-C7-O8 -1°; N6-C7-O9-C10 -180°; C7-O9-C10-C11 86° | 0.040 |
| 3 | C1-O2-C3-N4 0°; N5-N6-C7-O8 4°; N6-C7-O9-C10 -180°; C7-O9-C10-C11 161° | 0.041 |
| 4 | C1-O2-C3-N4 180°; N5-N6-C7-O8 -176°; N6-C7-O9-C10 -177°; C7-O9-C10-C11 80° | 0.044 |
| 5 | C1-O2-C3-N4 -179°; N5-N6-C7-O8 -179°; N6-C7-O9-C10 -177°; C7-O9-C10-C11 76° | 0.054 |

**COc1nnn(C(=O)O[C@H]2CN[C@@H]3CNCC[C@H]3C2)n1**

| conformer | shape | ΔE (eV) |
| --- | --- | --- |
| 1 | C1-O2-C3-N4 180°; N5-N6-C7-O8 -1°; N6-C7-O9-C10 -179°; C7-O9-C10-C11 81°; O9 on C10 equatorial; C14 on C13 equatorial; C17 on C18 equatorial; N12 on C13 equatorial; C19 on C18 equatorial | 0.000 |
| 2 | C1-O2-C3-N4 180°; N5-N6-C7-O8 177°; N6-C7-O9-C10 178°; C7-O9-C10-C11 163° | 0.187 |
| 3 | C1-O2-C3-N4 -180°; N5-N6-C7-O8 1°; N6-C7-O9-C10 -178°; C7-O9-C10-C11 79° | 0.218 |
| 4 | C1-O2-C3-N4 -179°; N5-N6-C7-O8 -177°; N6-C7-O9-C10 -180°; C7-O9-C10-C11 160° | 0.259 |
| 5 | C1-O2-C3-N4 180°; N5-N6-C7-O8 178°; N6-C7-O9-C10 178°; C7-O9-C10-C11 159° | 0.271 |

**CSCP(CSC)[C@H]1CNCC[C@H]1N**

| conformer | shape | ΔE (eV) |
| --- | --- | --- |
| 1 | C1-S2-C3-P4 72°; S2-C3-P4-C5 65°; C3-P4-C5-S6 61°; P4-C5-S6-C7 -168°; C3-P4-C8-C9 62°; P4 on C8 axial; N14 on C13 equatorial | 0.000 |
| 2 | C1-S2-C3-P4 -74°; S2-C3-P4-C5 -66°; C3-P4-C5-S6 -56°; P4-C5-S6-C7 166°; C3-P4-C8-C9 154°; P4 on C8 axial; N14 on C13 equatorial | 0.010 |
| 3 | C1-S2-C3-P4 73°; S2-C3-P4-C5 69°; C3-P4-C5-S6 57°; P4-C5-S6-C7 -167°; C3-P4-C8-C9 73°; P4 on C8 equatorial; N14 on C13 axial | 0.025 |
| 4 | C1-S2-C3-P4 -170°; S2-C3-P4-C5 -153°; C3-P4-C5-S6 72°; P4-C5-S6-C7 70°; C3-P4-C8-C9 173°; P4 on C8 axial; N14 on C13 equatorial | 0.104 |
| 5 | C1-S2-C3-P4 124°; S2-C3-P4-C5 49°; C3-P4-C5-S6 160°; P4-C5-S6-C7 166°; C3-P4-C8-C9 148°; P4 on C8 axial; N14 on C13 equatorial | 0.132 |

**CSCP(CSC)[C@H]1CNCC[C@@H]1N**

| conformer | shape | ΔE (eV) |
| --- | --- | --- |
| 1 | C1-S2-C3-P4 -167°; S2-C3-P4-C5 62°; C3-P4-C5-S6 66°; P4-C5-S6-C7 72°; C3-P4-C8-C9 158°; P4 on C8 equatorial; N14 on C13 equatorial | 0.000 |
| 2 | C1-S2-C3-P4 -70°; S2-C3-P4-C5 -73°; C3-P4-C5-S6 -176°; P4-C5-S6-C7 -177°; C3-P4-C8-C9 71°; P4 on C8 equatorial; N14 on C13 equatorial | 0.079 |
| 3 | C1-S2-C3-P4 66°; S2-C3-P4-C5 -149°; C3-P4-C5-S6 -55°; P4-C5-S6-C7 -180°; C3-P4-C8-C9 152°; P4 on C8 equatorial; N14 on C13 equatorial | 0.095 |
| 4 | C1-S2-C3-P4 -170°; S2-C3-P4-C5 -144°; C3-P4-C5-S6 68°; P4-C5-S6-C7 69°; C3-P4-C8-C9 162°; P4 on C8 equatorial; N14 on C13 equatorial | 0.096 |
| 5 | C1-S2-C3-P4 166°; S2-C3-P4-C5 -50°; C3-P4-C5-S6 -74°; P4-C5-S6-C7 167°; C3-P4-C8-C9 -80°; P4 on C8 equatorial; N14 on C13 equatorial | 0.132 |